Bond dissociation enthalpy by substituent, computed (gas phase, 298.15 K, ±0.5 kcal/mol)

{"substituent": "amino", "molecule": "CC(=O)Nc1ccc(N)[nH]1", "product": "CC(=O)NC1=CC=C(N)[N]1 + [H]", "bond_dissociation_enthalpy_kcal_per_mol": 71.6}
{"substituent": "methoxy", "molecule": "COc1ccc(NC(C)=O)[nH]1", "product": "COC1=CC=C(NC(C)=O)[N]1 + [H]", "bond_dissociation_enthalpy_kcal_per_mol": 73.1}
{"substituent": "acetamido", "molecule": "CC(=O)Nc1ccc(NC(C)=O)[nH]1", "product": "CC(=O)NC1=CC=C(NC(C)=O)[N]1 + [H]", "bond_dissociation_enthalpy_kcal_per_mol": 75.5}
{"substituent": "fluoro", "molecule": "CC(=O)Nc1ccc(F)[nH]1", "product": "CC(=O)NC1=CC=C(F)[N]1 + [H]", "bond_dissociation_enthalpy_kcal_per_mol": 76.7}
{"substituent": "acetoxy", "molecule": "CC(=O)Nc1ccc(OC(C)=O)[nH]1", "product": "CC(=O)NC1=CC=C(OC(C)=O)[N]1 + [H]", "bond_dissociation_enthalpy_kcal_per_mol": 78.5}
{"substituent": "mercapto", "molecule": "CC(=O)Nc1ccc(S)[nH]1", "product": "CC(=O)NC1=CC=C(S)[N]1 + [H]", "bond_dissociation_enthalpy_kcal_per_mol": 80.0}
{"substituent": "methylthio", "molecule": "CSc1ccc(NC(C)=O)[nH]1", "product": "CSC1=CC=C(NC(C)=O)[N]1 + [H]", "bond_dissociation_enthalpy_kcal_per_mol": 80.0}
{"substituent": "cyclopropyl", "molecule": "CC(=O)Nc1ccc(C2CC2)[nH]1", "product": "CC(=O)NC1=CC=C(C2CC2)[N]1 + [H]", "bond_dissociation_enthalpy_kcal_per_mol": 80.1}
{"substituent": "chloro", "molecule": "CC(=O)Nc1ccc(Cl)[nH]1", "product": "CC(=O)NC1=CC=C(Cl)[N]1 + [H]", "bond_dissociation_enthalpy_kcal_per_mol": 80.5}
{"substituent": "phenyl", "molecule": "CC(=O)Nc1ccc(-c2ccccc2)[nH]1", "product": "CC(=O)NC1=CC=C(c2ccccc2)[N]1 + [H]", "bond_dissociation_enthalpy_kcal_per_mol": 80.5}
{"substituent": "vinyl", "molecule": "C=Cc1ccc(NC(C)=O)[nH]1", "product": "C=CC1=CC=C(NC(C)=O)[N]1 + [H]", "bond_dissociation_enthalpy_kcal_per_mol": 81.6}
{"substituent": "isopropyl", "molecule": "CC(=O)Nc1ccc(C(C)C)[nH]1", "product": "CC(=O)NC1=CC=C(C(C)C)[N]1 + [H]", "bond_dissociation_enthalpy_kcal_per_mol": 82.9}
{"substituent": "aminomethyl", "molecule": "CC(=O)Nc1ccc(CN)[nH]1", "product": "CC(=O)NC1=CC=C(CN)[N]1 + [H]", "bond_dissociation_enthalpy_kcal_per_mol": 83.8}
{"substituent": "ethynyl", "molecule": "C#Cc1ccc(NC(C)=O)[nH]1", "product": "C#CC1=CC=C(NC(C)=O)[N]1 + [H]", "bond_dissociation_enthalpy_kcal_per_mol": 84.1}
{"substituent": "carbamoyl", "molecule": "CC(=O)Nc1ccc(C(N)=O)[nH]1", "product": "CC(=O)NC1=CC=C(C(N)=O)[N]1 + [H]", "bond_dissociation_enthalpy_kcal_per_mol": 84.8}
{"substituent": "H", "molecule": "CC(=O)Nc1ccc[nH]1", "product": "CC(=O)NC1=CC=C[N]1 + [H]", "bond_dissociation_enthalpy_kcal_per_mol": 85.5}
{"substituent": "hydroxymethyl", "molecule": "CC(=O)Nc1ccc(CO)[nH]1", "product": "CC(=O)NC1=CC=C(CO)[N]1 + [H]", "bond_dissociation_enthalpy_kcal_per_mol": 85.9}
{"substituent": "methylsulfonyl", "molecule": "CC(=O)Nc1ccc(S(C)(=O)=O)[nH]1", "product": "CC(=O)NC1=CC=C(S(C)(=O)=O)[N]1 + [H]", "bond_dissociation_enthalpy_kcal_per_mol": 88.1}
{"substituent": "formyl", "molecule": "CC(=O)Nc1ccc(C=O)[nH]1", "product": "CC(=O)NC1=CC=C(C=O)[N]1 + [H]", "bond_dissociation_enthalpy_kcal_per_mol": 88.7}
{"substituent": "carboxy", "molecule": "CC(=O)Nc1ccc(C(=O)O)[nH]1", "product": "CC(=O)NC1=CC=C(C(=O)O)[N]1 + [H]", "bond_dissociation_enthalpy_kcal_per_mol": 90.2}

{"substituent": "dimethylamino", "molecule": "CC(=O)CCC(C=O)N(C)C", "product": "CC(=O)CC[C](C=O)N(C)C + [H]", "bond_dissociation_enthalpy_kcal_per_mol": 77.7}
{"substituent": "4-fluorophenyl", "molecule": "CC(=O)CCC(C=O)c1ccc(F)cc1", "product": "CC(=O)CC[C](C=O)c1ccc(F)cc1 + [H]", "bond_dissociation_enthalpy_kcal_per_mol": 82.6}
{"substituent": "4-nitrophenyl", "molecule": "CC(=O)CCC(C=O)c1ccc([N+](=O)[O-])cc1", "product": "CC(=O)CC[C](C=O)c1ccc([N+](=O)[O-])cc1 + [H]", "bond_dissociation_enthalpy_kcal_per_mol": 82.6}
{"substituent": "cyclopropyl", "molecule": "CC(=O)CCC(C=O)C1CC1", "product": "CC(=O)CC[C](C=O)C1CC1 + [H]", "bond_dissociation_enthalpy_kcal_per_mol": 85.9}
{"substituent": "2-oxopropyl", "molecule": "CC(=O)CCC(C=O)CC(C)=O", "product": "CC(=O)CC[C](C=O)CC(C)=O + [H]", "bond_dissociation_enthalpy_kcal_per_mol": 86.6}
{"substituent": "methyl", "molecule": "CC(=O)CCC(C)C=O", "product": "C[C](C=O)CCC(C)=O + [H]", "bond_dissociation_enthalpy_kcal_per_mol": 86.9}
{"substituent": "H", "molecule": "CC(=O)CCCC=O", "product": "CC(=O)CC[CH]C=O + [H]", "bond_dissociation_enthalpy_kcal_per_mol": 90.7}

{"substituent": "hydroxy", "molecule": "OCC(Cl)CO", "product": "[O]CC(Cl)CO + [H]", "bond_dissociation_enthalpy_kcal_per_mol": 105.7}
{"substituent": "amino", "molecule": "NCC(Cl)CO", "product": "NCC(Cl)C[O] + [H]", "bond_dissociation_enthalpy_kcal_per_mol": 106.1}
{"substituent": "H", "molecule": "CC(Cl)CO", "product": "CC(Cl)C[O] + [H]", "bond_dissociation_enthalpy_kcal_per_mol": 106.4}
{"substituent": "propynyl", "molecule": "CC#CCC(Cl)CO", "product": "CC#CCC(Cl)C[O] + [H]", "bond_dissociation_enthalpy_kcal_per_mol": 106.7}
{"substituent": "4-fluorophenyl", "molecule": "OCC(Cl)Cc1ccc(F)cc1", "product": "[O]CC(Cl)Cc1ccc(F)cc1 + [H]", "bond_dissociation_enthalpy_kcal_per_mol": 106.8}
{"substituent": "benzyl", "molecule": "OCC(Cl)CCc1ccccc1", "product": "[O]CC(Cl)CCc1ccccc1 + [H]", "bond_dissociation_enthalpy_kcal_per_mol": 107.1}